Bonds broken and formed (calculated, gas phase, 298.15 K, bond dissociation enthalpies in kJ/mol, machine-learned potential, ±2 kJ/mol)

CB(C)CNC(C)=O + methane, C → CCB(C)C + acetamide, CC(N)=O
Broken: C-N in CB(C)CNC(C)=O 369.8, C-H in methane, C 438.0
Formed: C-C in CCB(C)C 342.1, N-H in acetamide, CC(N)=O 466.9
ΔH = 807.8 - 809.0 = -1.2 kJ/mol

NC(=O)N1CCOC([N+](=O)[O-])C1 + hydrogen chloride, Cl → NC(=O)N1CC(Cl)OC([N+](=O)[O-])C1 + hydrogen, [H][H]
Broken: C-H in NC(=O)N1CCOC([N+](=O)[O-])C1 417.2, Cl-H in hydrogen chloride, Cl 431.1
Formed: C-Cl in NC(=O)N1CC(Cl)OC([N+](=O)[O-])C1 351.4, H-H in hydrogen, [H][H] 435.4
ΔH = 848.3 - 786.8 = 61.5 kJ/mol

CC(=O)Sc1cccc(Cl)c1 + hydrogen, [H][H] → O=CSc1cccc(Cl)c1 + methane, C
Broken: C-C in CC(=O)Sc1cccc(Cl)c1 346.4, H-H in hydrogen, [H][H] 435.4
Formed: C-H in O=CSc1cccc(Cl)c1 364.7, C-H in methane, C 438.0
ΔH = 781.8 - 802.7 = -20.9 kJ/mol